Calculated bond strengths of CCC1C2C=CC21 (gas phase, 298.15 K, from a machine-learned potential, ±1.8 kJ/mol)

bond  radicals formed          bond dissociation enthalpy (kJ/mol)
C-C   [CH3] + [CH2]C1C2C=CC12  361.5
C-C   [CH2]C + [CH]1C2C=CC12   402.2
C-H   [CH2]CC1C2C=CC21 + [H]   424.5
C-H   C[CH]C1C2C=CC12 + [H]    403.1
C-H   CC[C]1C2C=CC12 + [H]     437.5
C-H   CCC1[C]2C=CC21 + [H]     468.6
C-H   CCC1C2[C]=CC21 + [H]     458.4